Calculated bonds broken and formed (isolated molecules, 298.15 K, bond dissociation enthalpies in kcal/mol, ±0.7 kcal/mol)

FC(F)(F)C1CCC(Cc2ccccc2)CC1 + Cl -> FC(F)(F)C1CCC(Cl)CC1 + Cc1ccccc1; broken C-C in FC(F)(F)C1CCC(Cc2ccccc2)CC1 77.7, Cl-H in Cl 103.0; formed C-Cl in FC(F)(F)C1CCC(Cl)CC1 85.8, C-H in Cc1ccccc1 89.5; ΔH 180.7 - 175.3 = 5.4 kcal/mol

FC(F)(F)C1CCC(c2ccccc2)CC1 + ClCl -> Clc1ccccc1 + FC(F)(F)C1CCC(Cl)CC1; broken C-C in FC(F)(F)C1CCC(c2ccccc2)CC1 102.1, Cl-Cl in ClCl 57.8; formed C-Cl in Clc1ccccc1 96.9, C-Cl in FC(F)(F)C1CCC(Cl)CC1 85.8; ΔH 159.9 - 182.7 = -22.8 kcal/mol